## Bond dissociation enthalpy by substituent, computed (isolated molecules, 298.15 K, from a machine-learned potential, ±0.5 kcal/mol)

substituent: molecule, product, bond dissociation enthalpy (kcal/mol)
- bromo: CCC(C)Br, [CH3] + [CH2]C(C)Br, 87.9
- methylthio: CCC(C)SC, [CH3] + [CH2]C(C)SC, 88.2
- hydroxymethyl: CCC(C)CO, [CH3] + [CH2]C(C)CO, 88.8
- aminomethyl: CCC(C)CN, [CH3] + [CH2]C(C)CN, 88.9
- cyclopropyl: CCC(C)C1CC1, [CH3] + [CH2]C(C)C1CC1, 89.2
- diazomethyl: CCC(C)C=[N+]=[N-], [CH3] + [CH2]C(C)C=[N+]=[N-], 90.3
- methoxycarbonyl: CCC(C)C(=O)OC, [CH3] + [CH2]C(C)C(=O)OC, 90.3
- azido: CCC(C)N=[N+]=[N-], [CH3] + [CH2]C(C)N=[N+]=[N-], 91.1